# Enthalpies of homolysis of C=Cc1coc(OC)n1 (computed, gas phase, 298.15 K, from a machine-learned potential, ±0.5 kcal/mol)

bond,radicals formed,enthalpy of homolysis (kcal/mol)
C-C,[CH]=C + COc1n[c]co1,124.8
C-O,C=Cc1co[c]n1 + C[O],113.1
C-O,C=Cc1coc([O])n1 + [CH3],55.9
C-H,[CH]=Cc1coc(OC)n1 + [H],112.8
C-H,C=[C]c1coc(OC)n1 + [H],110.4
C-H,C=Cc1[c]oc(OC)n1 + [H],121.8
C-H,[CH2]Oc1nc(C=C)co1 + [H],100.0